## Bond lengths and angles, computed (gas phase, atoms numbered as in the SMILES, hydrogens last)

### C[C@]12OCO[C@@H](C(=O)CNN)[C@]1(OC(F)(F)F)CCC[C@H](O)S2

| bond | length (Å) |
| --- | --- |
| C1-C2 | 1.527 |
| C2-O3 | 1.426 |
| O3-C4 | 1.397 |
| C4-O5 | 1.400 |
| O5-C6 | 1.414 |
| C6-C7 | 1.533 |
| C7=O8 | 1.209 |
| C7-C9 | 1.521 |
| C9-N10 | 1.442 |
| N10-N11 | 1.433 |
| C6-C12 | 1.544 |
| C12-O13 | 1.446 |
| O13-C14 | 1.339 |
| C14-F15 | 1.326 |
| C14-F16 | 1.343 |
| C14-F17 | 1.328 |
| C12-C18 | 1.532 |
| C18-C19 | 1.534 |
| C19-C20 | 1.524 |
| C20-C21 | 1.529 |
| C21-O22 | 1.414 |
| C21-S23 | 1.818 |
| C12-C2 | 1.567 |
| S23-C2 | 1.823 |

| angle | value (degrees) |
| --- | --- |
| C1-C2-O3 | 109.2 |
| C1-C2-C12 | 113.2 |
| C1-C2-S23 | 111.5 |
| O3-C2-C12 | 110.1 |
| O3-C2-S23 | 100.9 |
| C12-C2-S23 | 111.2 |
| C2-O3-C4 | 113.3 |
| O3-C4-O5 | 111.8 |
| C4-O5-C6 | 111.9 |
| O5-C6-C7 | 106.4 |
| O5-C6-C12 | 111.2 |
| C7-C6-C12 | 118.0 |
| C6-C7-O8 | 122.6 |
| C6-C7-C9 | 116.1 |

### C[C@]12OCS[C@H](CCO)[C@H]1C[C@@H](O)C[C@@H]2O

| bond | length (Å) |
| --- | --- |
| C1-C2 | 1.527 |
| C2-O3 | 1.437 |
| O3-C4 | 1.401 |
| C4-S5 | 1.812 |
| S5-C6 | 1.829 |
| C6-C7 | 1.529 |
| C7-C8 | 1.524 |
| C8-O9 | 1.416 |
| C6-C10 | 1.544 |
| C10-C11 | 1.535 |
| C11-C12 | 1.515 |
| C12-O13 | 1.421 |
| C12-C14 | 1.516 |
| C14-C15 | 1.517 |
| C15-O16 | 1.426 |
| C10-C2 | 1.547 |
| C15-C2 | 1.538 |

| angle | value (degrees) |
| --- | --- |
| C1-C2-O3 | 110.7 |
| C1-C2-C10 | 114.3 |
| C1-C2-C15 | 106.9 |
| O3-C2-C10 | 110.8 |
| O3-C2-C15 | 102.8 |
| C10-C2-C15 | 110.7 |
| C2-O3-C4 | 114.9 |
| O3-C4-S5 | 113.1 |
| C4-S5-C6 | 98.0 |
| S5-C6-C7 | 115.0 |
| S5-C6-C10 | 110.2 |
| C7-C6-C10 | 116.2 |
| C6-C7-C8 | 114.0 |
| C7-C8-O9 | 113.3 |